Geometry, computed (isolated molecules, Å, at the energy minimum):

CC(=O)/C=C/C(=O)OCc1ccc(Cl)cc1, C12H11ClO3

27
C12H11ClO3
C 4.00 0.96 -2.64
C 3.62 -0.50 -2.56
O 4.39 -1.38 -2.88
C 2.26 -0.86 -2.08
C 1.33 0.03 -1.72
C -0.00 -0.43 -1.26
O -0.34 -1.58 -1.14
O -0.79 0.63 -0.99
C -2.11 0.31 -0.49
C -2.11 0.12 0.99
C -2.23 1.22 1.84
C -2.22 1.06 3.22
C -2.07 -0.21 3.75
Cl -2.06 -0.42 5.47
C -1.95 -1.33 2.93
C -1.97 -1.15 1.55
H 3.31 1.50 -3.29
H 5.01 1.03 -3.03
H 3.95 1.41 -1.65
H 2.04 -1.92 -2.03
H 1.50 1.10 -1.76
H -2.71 1.18 -0.77
H -2.48 -0.57 -1.01
H -2.35 2.21 1.42
H -2.31 1.91 3.88
H -1.84 -2.31 3.36
H -1.86 -2.01 0.90

Rotational constants (GHz): 0.948, 0.162, 0.154

CC(=O)/C=C\C(=O)OCc1ccc(Cl)cc1, C12H11ClO3

27
C12H11ClO3
C 1.02 3.33 0.43
C 0.42 3.22 1.80
O -0.34 4.04 2.26
C 0.90 2.10 2.68
C 0.53 0.82 2.61
C -0.43 0.35 1.60
O -1.01 1.05 0.81
O -0.59 -0.98 1.67
C -1.50 -1.55 0.70
C -0.83 -1.74 -0.64
C -1.07 -0.84 -1.68
C -0.45 -1.02 -2.91
C 0.41 -2.10 -3.09
Cl 1.17 -2.33 -4.63
C 0.66 -3.00 -2.07
C 0.03 -2.81 -0.84
H 0.90 2.39 -0.12
H 2.09 3.52 0.53
H 0.55 4.15 -0.11
H 1.59 2.41 3.46
H 0.91 0.09 3.31
H -1.78 -2.51 1.13
H -2.37 -0.91 0.61
H -1.72 0.00 -1.52
H -0.63 -0.34 -3.73
H 1.32 -3.83 -2.23
H 0.21 -3.51 -0.04

Rotational constants (GHz): 0.881, 0.211, 0.186

CCO[C@H]1CCSC1, C6H12OS

20
C6H12OS
C 0.12 2.27 -1.85
C -0.70 1.19 -1.18
O 0.19 0.28 -0.56
C -0.46 -0.78 0.11
C 0.59 -1.84 0.37
C 1.51 -1.27 1.44
S 0.41 -0.46 2.65
C -0.99 -0.36 1.48
H 0.80 1.83 -2.57
H 0.70 2.81 -1.11
H -0.54 2.97 -2.37
H -1.38 1.63 -0.44
H -1.32 0.66 -1.91
H -1.28 -1.16 -0.51
H 1.13 -2.09 -0.54
H 0.10 -2.74 0.75
H 2.18 -0.53 1.01
H 2.09 -2.03 1.95
H -1.38 0.66 1.46
H -1.78 -1.03 1.80

Rotational constants (GHz): 3.223, 1.007, 0.947

O=C(C[SiH3])OCCF, C4H9FO2Si

17
C4H9FO2Si
O 0.81 1.10 -1.50
C 0.47 0.10 -0.93
C -0.07 -1.14 -1.57
Si -1.95 -1.06 -1.75
O 0.48 -0.02 0.41
C 0.95 1.14 1.11
C 0.89 0.84 2.58
F 1.84 -0.11 2.91
H 0.37 -1.22 -2.57
H 0.19 -2.01 -0.98
H -2.32 0.09 -2.59
H -2.41 -2.31 -2.38
H -2.56 -0.92 -0.42
H 1.97 1.37 0.80
H 0.32 1.99 0.88
H -0.08 0.45 2.86
H 1.11 1.74 3.15

Rotational constants (GHz): 3.242, 0.737, 0.670